Vibrations, computed (isolated molecules, harmonic)

NCc1ccc(ON=O)cc1, C7H8N2O2

Frequencies (harmonic, cm-1): 36, 63, 91, 145, 178, 231, 266, 336, 378, 406, 423, 506, 528, 584, 645, 708, 746, 794, 833, 845, 868, 919, 960, 989, 1003, 1036, 1071, 1120, 1179, 1184, 1237, 1244, 1290, 1326, 1348, 1423, 1453, 1516, 1544, 1635, 1653, 1661, 1735, 2996, 3056, 3177, 3199, 3210, 3213, 3502, 3592
Zero-point energy: 383 kJ/mol
Entropy at 298.15 K (vibrations below 60 cm^-1 counted as 60): 421.1 J/(mol K)
Rotational constants (GHz): 4.315, 0.489, 0.451

CN(COC(F)(F)F)C(=O)CF, C5H7F4NO2

Frequencies (harmonic, cm-1): 8, 38, 66, 95, 101, 114, 140, 190, 234, 325, 382, 411, 441, 460, 484, 586, 618, 627, 686, 726, 789, 898, 996, 1021, 1031, 1078, 1088, 1157, 1188, 1193, 1258, 1266, 1304, 1306, 1354, 1398, 1441, 1455, 1477, 1498, 1506, 1530, 1550, 1754, 3055, 3067, 3101, 3131, 3161, 3175, 3192
Zero-point energy: 354 kJ/mol
Entropy at 298.15 K (vibrations below 60 cm^-1 counted as 60): 467.1 J/(mol K)
Rotational constants (GHz): 1.478, 0.533, 0.458

OCN1CN[C@@H]2[C@@H](NO)[C@@H](NC[C@@H]3Cc4ccccc43)CC[C@H]21, C17H26N4O2

Frequencies (harmonic, cm-1): 10, 26, 28, 40, 69, 87, 109, 123, 137, 161, 185, 193, 210, 231, 249, 282, 288, 306, 339, 348, 374, 383, 396, 414, 433, 451, 472, 482, 502, 522, 541, 576, 599, 614, 643, 703, 719, 729, 757, 787, 794, 833, 849, 865, 878, 883, 887, 928, 936, 939, 950, 954, 979, 997, 1004, 1013, 1018, 1026, 1033, 1051, 1060, 1072, 1087, 1098, 1105, 1115, 1126, 1130, 1143, 1150, 1152, 1164, 1169, 1179, 1193, 1205, 1210, 1218, 1227, 1231, 1245, 1258, 1269, 1277, 1305, 1309, 1314, 1322, 1332, 1335, 1350, 1368, 1370, 1375, 1379, 1387, 1395, 1399, 1404, 1409, 1447, 1455, 1464, 1472, 1489, 1492, 1497, 1501, 1508, 1516, 1528, 1532, 1540, 1642, 1646, 2895, 2905, 2928, 2968, 2982, 3032, 3036, 3051, 3053, 3055, 3058, 3062, 3066, 3090, 3096, 3112, 3122, 3175, 3183, 3193, 3202, 3470, 3486, 3497, 3757, 3812
Zero-point energy: 1126 kJ/mol
Entropy at 298.15 K (vibrations below 60 cm^-1 counted as 60): 621.3 J/(mol K)
Rotational constants (GHz): 0.394, 0.154, 0.146

OCN1CN[C@@H]2[C@H](NO)[C@@H](NC[C@@H]3Cc4ccccc43)CC[C@@H]21, C17H26N4O2

Frequencies (harmonic, cm-1): 18, 23, 32, 52, 66, 85, 103, 113, 140, 153, 165, 174, 218, 230, 239, 259, 270, 298, 312, 322, 363, 374, 386, 402, 426, 449, 468, 488, 492, 517, 540, 575, 595, 641, 662, 684, 706, 722, 754, 789, 793, 836, 854, 868, 881, 886, 898, 907, 911, 922, 946, 954, 956, 997, 1016, 1018, 1033, 1043, 1054, 1064, 1071, 1087, 1091, 1106, 1109, 1116, 1127, 1138, 1143, 1157, 1168, 1173, 1178, 1183, 1198, 1212, 1217, 1220, 1230, 1238, 1248, 1256, 1262, 1280, 1288, 1306, 1314, 1320, 1327, 1339, 1347, 1358, 1366, 1373, 1385, 1387, 1396, 1403, 1408, 1413, 1425, 1448, 1452, 1472, 1492, 1493, 1498, 1500, 1510, 1515, 1521, 1538, 1552, 1643, 1646, 2912, 2929, 2947, 3000, 3028, 3032, 3037, 3047, 3048, 3056, 3058, 3067, 3074, 3074, 3090, 3092, 3109, 3175, 3184, 3193, 3202, 3446, 3502, 3554, 3819, 3844
Zero-point energy: 1126 kJ/mol
Entropy at 298.15 K (vibrations below 60 cm^-1 counted as 60): 630.7 J/(mol K)
Rotational constants (GHz): 0.579, 0.097, 0.089